## Tautomeric equilibria, computed (isolated molecules, 298.15 K, from a machine-learned potential, ±0.02 eV)

tautomer A	tautomer B	ΔH (A to B) (eV)	ΔG (A to B) (eV)
CC1CC(C2CC2)OC1=O	CC1=C(O)OC(C2CC2)C1	1.048	1.016
CC1CC(C=O)OC1=O	CC1=C(O)OC(=CO)C1	1.255	1.218
CC1CC(C=O)OC1=O	CC1=C(O)OC(C=O)C1	0.991	0.963
CC1CC(C=O)OC1=O	CC1CC(=CO)OC1=O	0.224	0.240
CC1CC(CN)C(=O)O1	CC1CC(CN)=C(O)O1	0.976	0.971
CC1CC(Cl)OC1=O	CC1=C(O)OC(Cl)C1	0.998	0.968
CC1CC(S(C)(=O)=O)OC1=O	CC1=C(O)OC(S(C)(=O)=O)C1	1.071	1.031
CC1CC(c2ccccc2)C(=O)O1	CC1CC(c2ccccc2)=C(O)O1	0.814	0.807
CCC1CC(C#N)C(=O)O1	CCC1CC(C#N)=C(O)O1	0.634	0.632
CCC1CC(C#N)OC1=O	CCC1=C(O)OC(C#N)C1	1.019	0.981
CCC1CC(C(=O)O)C(=O)O1	CCC1CC(C(=O)O)=C(O)O1	0.408	0.415
CCC1CC(C(=O)O)C(=O)O1	CCC1CC(=C(O)O)C(=O)O1	0.433	0.445
CCC1CC(C(=O)O)OC1=O	CCC1=C(O)OC(=C(O)O)C1	2.083	1.999
CCC1CC(C(=O)O)OC1=O	CCC1=C(O)OC(C(=O)O)C1	1.038	1.025
CCC1CC(C(=O)O)OC1=O	CCC1CC(=C(O)O)OC1=O	1.010	0.958
CCC1CC(C(=O)OC)C(=O)O1	CCC1CC(=C(O)OC)C(=O)O1	0.456	0.480
CCC1CC(C(=O)OC)C(=O)O1	CCC1CC(C(=O)OC)=C(O)O1	0.393	0.414
CCC1CC(C(=O)OC)OC1=O	CCC1=C(O)OC(=C(O)OC)C1	2.174	2.104
CCC1CC(C(=O)OC)OC1=O	CCC1=C(O)OC(C(=O)OC)C1	1.036	1.011
CCC1CC(C(=O)OC)OC1=O	CCC1CC(=C(O)OC)OC1=O	1.110	1.088